Vibrations (calculated, gas phase, harmonic)

**O=C(O)c1ccc(CO)nn1, C6H6N2O3**

Vibrational wavenumbers, cm⁻¹: 47, 94, 101, 158, 253, 259, 343, 380, 407, 482, 490, 523, 647, 666, 716, 733, 770, 793, 851, 874, 1019, 1037, 1067, 1097, 1121, 1158, 1199, 1264, 1272, 1275, 1308, 1390, 1419, 1476, 1485, 1514, 1608, 1635, 1839, 3011, 3040, 3197, 3227, 3629, 3723
Zero-point energy: 78.0 kcal/mol
Entropy at 298.15 K (vibrations below 60 cm^-1 counted as 60): 403.6 J/(mol K)
Rotational constants (GHz): 3.270, 0.611, 0.517

**O=C(O)c1ccc(Cc2ccccc2)nn1, C12H10N2O2**

Vibrational wavenumbers, cm⁻¹: 8, 26, 40, 96, 106, 168, 212, 270, 285, 360, 380, 398, 410, 481, 483, 526, 595, 628, 647, 661, 712, 725, 744, 746, 783, 805, 842, 854, 862, 885, 932, 943, 990, 1008, 1018, 1019, 1050, 1065, 1094, 1100, 1156, 1168, 1176, 1200, 1204, 1227, 1250, 1285, 1320, 1343, 1365, 1383, 1427, 1478, 1483, 1490, 1533, 1605, 1630, 1634, 1654, 1837, 3056, 3117, 3169, 3172, 3188, 3196, 3198, 3210, 3225, 3610
Zero-point energy: 125.7 kcal/mol
Entropy at 298.15 K (vibrations below 60 cm^-1 counted as 60): 475.8 J/(mol K)
Rotational constants (GHz): 1.410, 0.237, 0.234

**O=C(O)c1ccc(Cl)nn1, C5H3ClN2O2**

Vibrational wavenumbers, cm⁻¹: 84, 97, 173, 263, 322, 324, 399, 498, 513, 539, 649, 712, 719, 731, 805, 822, 878, 1016, 1058, 1088, 1155, 1162, 1195, 1270, 1353, 1411, 1457, 1593, 1616, 1838, 3220, 3232, 3630
Zero-point energy: 51.2 kcal/mol
Entropy at 298.15 K (vibrations below 60 cm^-1 counted as 60): 376.9 J/(mol K)
Rotational constants (GHz): 3.938, 0.595, 0.517

**O=C(O)c1ccc(F)nn1, C5H3FN2O2**

Vibrational wavenumbers, cm⁻¹: 94, 110, 194, 292, 358, 410, 425, 535, 541, 615, 656, 711, 731, 770, 810, 866, 878, 1014, 1057, 1106, 1150, 1220, 1271, 1314, 1374, 1426, 1489, 1614, 1630, 1839, 3223, 3235, 3636
Zero-point energy: 52.3 kcal/mol
Entropy at 298.15 K (vibrations below 60 cm^-1 counted as 60): 364.9 J/(mol K)
Rotational constants (GHz): 3.949, 0.836, 0.690

**O=Cc1ccc(C=O)nn1, C6H4N2O2**

Vibrational wavenumbers, cm⁻¹: 73, 114, 160, 191, 261, 286, 377, 418, 480, 562, 652, 673, 767, 803, 863, 866, 1015, 1021, 1033, 1060, 1098, 1176, 1227, 1262, 1374, 1377, 1415, 1461, 1602, 1622, 1763, 1765, 3005, 3006, 3210, 3222
Zero-point energy: 59.0 kcal/mol
Entropy at 298.15 K (vibrations below 60 cm^-1 counted as 60): 372.6 J/(mol K)
Rotational constants (GHz): 4.749, 0.750, 0.648

**O=[N+]([O-])c1ccc(Cc2ccccc2)nn1, C11H9N3O2**

Vibrational wavenumbers, cm⁻¹: 8, 20, 27, 42, 106, 184, 220, 279, 299, 364, 385, 404, 410, 476, 486, 527, 598, 627, 643, 671, 712, 723, 762, 783, 834, 836, 862, 868, 878, 932, 944, 991, 1009, 1010, 1019, 1050, 1055, 1094, 1100, 1161, 1174, 1183, 1198, 1200, 1227, 1253, 1319, 1342, 1365, 1378, 1392, 1457, 1482, 1489, 1533, 1593, 1615, 1634, 1642, 1654, 3056, 3117, 3170, 3173, 3189, 3199, 3201, 3210, 3246
Zero-point energy: 117.4 kcal/mol
Entropy at 298.15 K (vibrations below 60 cm^-1 counted as 60): 476.5 J/(mol K)
Rotational constants (GHz): 1.428, 0.239, 0.236